A distorted molecule, computed positions (Å) and forces (kcal/mol/Å, ±0.2). Atoms in the order of the SMILES, hydrogens last

C=C(/C=C\CN)CC:

Energy above the relaxed shape: 7.2 kcal/mol

atom x y z Fx Fy Fz
C1 -1.146 1.651 0.385 -3.0 3.1 12.5
C2 -1.131 0.323 0.341 -2.5 -5.5 50.9
C3 -0.759 -0.463 -0.784 38.9 6.0 -65.3
C4 0.269 -0.202 -1.671 -30.0 5.9 55.7
C5 1.328 0.845 -1.530 7.9 0.1 1.7
N6 2.711 0.347 -1.703 -13.2 4.9 -14.4
C7 -1.459 -0.488 1.597 -60.5 18.5 -23.5
C8 -0.350 -1.271 2.116 66.8 -35.9 19.3
H9 -0.922 2.215 -0.484 2.3 13.1 -13.5
H10 -1.399 2.171 1.306 0.6 -0.8 -5.2
H11 -1.391 -1.299 -1.026 -3.2 -9.2 1.5
H12 0.395 -0.862 -2.476 2.1 -19.9 -24.8
H13 1.283 1.312 -0.548 -3.0 1.2 -0.4
H14 1.158 1.625 -2.270 2.2 3.0 -0.7
H15 2.860 -0.389 -1.035 3.2 -6.9 2.3
H16 2.799 -0.062 -2.636 1.7 1.5 10.2
H17 -2.289 -1.179 1.320 8.7 6.7 2.2
H18 -1.910 0.166 2.362 8.5 -2.0 -5.5
H19 0.515 -0.632 2.402 -12.8 -4.3 -1.2
H20 0.097 -1.964 1.348 -15.4 11.5 15.3
H21 -0.600 -1.873 3.021 0.7 9.2 -17.2